Electron affinities of radicals (computed, isolated molecules, 298.15 K, from a machine-learned potential, ±0.02 eV):

radical: anion; electron affinity (eV)
C1[N]C2CCSCC2O1: C1[N-]C2CCSCC2O1; 1.420
CC(C)(C)COC(=O)[N]CS: CC(C)(C)COC(=O)[N-]CS; 3.064
CC(C)(C)COC(=O)NC[S]: CC(C)(C)COC(=O)NC[S-]; 2.524
NC[N]C1C(Cl)C1CO: NC[N-]C1C(Cl)C1CO; 1.849
NCNC1C(Cl)C1C[O]: NCNC1C(Cl)C1C[O-]; 2.496